## Isomers, computed (gas phase, 298.15 K)

### C18H36OS2Si (±1.3 kJ/mol)

isomer                                                             relative enthalpy (kJ/mol)
CC[C@@H]1[C@@H]([Si](C)(C)C)S[C@@H]2SCCCC[C@H]2[C@]1(O)C(C)(C)C    0
CC[C@@H]1[C@@H]([Si](C)(C)C)S[C@H]2SCCCC[C@@H]2[C@]1(O)C(C)(C)C    11
CC[C@@H]1[C@H]([Si](C)(C)C)S[C@@H]2SCCCC[C@@H]2[C@@]1(O)C(C)(C)C   4
CC[C@@H]1[C@@H]([Si](C)(C)C)S[C@@H]2SCCCC[C@@H]2[C@@]1(O)C(C)(C)C  17

### C5H5NO3 (±1.7 kJ/mol)

isomer            relative enthalpy (kJ/mol)
O=C(O)Cc1ccno1    0
CC(=O)Oc1ccno1    43
COC(=O)c1ccon1    54
CC(=O)c1cc(O)no1  51

### C5H11NO (±0.7 kJ/mol)

isomer               relative enthalpy (kJ/mol)
N[C@@H]1CC[C@H]1CO   0
N[C@@H]1CC[C@@H]1CO  1

### C11H14ClN (±1 kJ/mol)

isomer                   relative enthalpy (kJ/mol)
CN(C)/C=C\c1cccc(CCl)c1  16
CN(C)/C=C/c1cccc(CCl)c1  0

### C9H7N3O3 (±3 kJ/mol)

isomer                                relative enthalpy (kJ/mol)
O=[N+]([O-])c1cc(Oc2ccccc2)n[nH]1     214
CC(=O)c1ccc2nc([N+](=O)[O-])[nH]c2c1  80
CC(=O)c1nc2ccc([N+](=O)[O-])cc2[nH]1  44
NC(=O)c1cccc2cc([N+](=O)[O-])[nH]c12  9
O=[N+]([O-])c1cc(Oc2ccccc2)[nH]n1     217
NC(=O)c1ccc2c([N+](=O)[O-])c[nH]c2c1  19
NC(=O)c1c[nH]c2cc([N+](=O)[O-])ccc12  13
NC(=O)c1cc2cccc([N+](=O)[O-])c2[nH]1  0

### C18H28N2O2S (±4 kJ/mol)

isomer                                                                        relative enthalpy (kJ/mol)
CNc1cccc(SC)c1OC(=O)[C@@H]1CCC[C@H](N(C)C)[C@H]1C                             42
CC[C@@]1(Sc2cc[nH]c2)C[C@@]2(C)C[C@@H](NC(C)=O)C[C@H](OC)[C@H]21              82
CN[C@@]1(OC(=O)[C@@H]2CC[C@@H]3CCCCC[C@@H]3C2)CCS[C@@H]1C#N                   0
C=C[C@@]1(C(=O)[C@@H]2CSC[C@H](/C=N/O)C2)CC[C@@H]2C[C@@H](CC)[C@@H]2N1        304
C#CC[C@@H](C)[C@@]1(NC)[C@H]2[C@H]3S[C@@H](C(=O)O)C[C@H]3C[C@@]2(C)N[C@@H]1C  166
CC(C)(C)[C@@H](Oc1ccccn1)O[C@H]1CS[C@@H]2NCCC[C@H]2C1                         20
C#C[C@@H]1CNCC[C@@H]1NC(=O)[C@H]1CC[C@@H]2S[C@@H]2CC[C@@H]1CCO                229
CO[C@@H]1CC[C@H]2CCC[C@@]2(COc2ccc(SC)nc2)[C@H]1CN                            120
O=S(=O)(c1ccnc(CC[C@@H]2CCCCCN2)c1)C1CCCC1                                    80
CN[C@@H]1C[C@@H](S(=O)(=O)c2cnccc2C(C)(C)C)[C@H]2CCC[C@H]21                   98

### C6H10S (±0.7 kJ/mol)

isomer       relative enthalpy (kJ/mol)
C=C/C=C\CSC  5
C=C/C=C/CSC  0

### C7H8N2OS (±0.9 kJ/mol)

isomer               relative enthalpy (kJ/mol)
NCC(=O)/N=C\c1cccs1  13
NCC(=O)/N=C/c1cccs1  0